Geometry of CC(=O)/C=C/C=N\[SiH3], C5H9NOSi (computed, isolated molecules, Å, at the energy minimum)

17
CC(=O)/C=C/C=N\[SiH3]
H -0.6853 -2.3605 -3.9133
H -0.7561 1.6523 0.7606
H 0.5040 2.0383 3.1300
H 0.8892 -2.3839 -2.1022
H 1.4363 -1.2323 -4.1360
H -1.0767 1.3227 3.3954
H 0.3512 0.6232 4.2015
Si 0.3413 -1.5724 -3.2130
O 0.7401 -0.9003 2.2264
C -0.2655 0.6859 0.7960
N -0.4044 -0.0739 -2.7592
H 0.4116 -0.9840 -0.2703
C -0.0153 1.0933 3.2951
H -1.0500 1.4497 -1.5783
C -0.0849 -0.0228 -0.3268
C 0.2051 0.1833 2.1186
C -0.5405 0.4815 -1.6246

Rotational constants (GHz): 4.963, 0.619, 0.556